Conformers (computed, isolated molecules, atoms numbered as in the SMILES, hydrogens last, ±0.1 kcal/mol)

**CO[C@]1(OC(C)(C)CC=O)N(CCO)[C@H](C)C[C@@]1(O)CCl**

conformer: shape, energy above the lowest (kcal/mol)
1: C1-O2-C3-O4 156°; O2-C3-O4-C5 0°; C3-O4-C5-C6 63°; O4-C5-C8-C9 80°; C5-C8-C9-O10 -137°; hydrogen bond O14-H···N11 2.30 Å, 0.00
2: C1-O2-C3-O4 168°; O2-C3-O4-C5 23°; C3-O4-C5-C6 167°; O4-C5-C8-C9 78°; C5-C8-C9-O10 -135°, 0.80
3: C1-O2-C3-O4 174°; O2-C3-O4-C5 25°; C3-O4-C5-C6 165°; O4-C5-C8-C9 -163°; C5-C8-C9-O10 -91°, 4.11
4: C1-O2-C3-O4 165°; O2-C3-O4-C5 1°; C3-O4-C5-C6 -63°; O4-C5-C8-C9 57°; C5-C8-C9-O10 -124°, 4.58
5: C1-O2-C3-O4 84°; O2-C3-O4-C5 39°; C3-O4-C5-C6 152°; O4-C5-C8-C9 -55°; C5-C8-C9-O10 -74°; hydrogen bond O19-H···O2 2.01 Å, 5.26

**CO[C@]1(OC(C)(C)CC=O)N(CCO)[C@@H](C)C[C@]1(O)CCl**

1: C1-O2-C3-O4 67°; O2-C3-O4-C5 57°; C3-O4-C5-C6 91°; O4-C5-C8-C9 -39°; C5-C8-C9-O10 130°; hydrogen bond O14-H···N11 2.23 Å, 0.00
2: C1-O2-C3-O4 -26°; O2-C3-O4-C5 162°; C3-O4-C5-C6 48°; O4-C5-C8-C9 49°; C5-C8-C9-O10 87°, 2.96
3: C1-O2-C3-O4 98°; O2-C3-O4-C5 14°; C3-O4-C5-C6 -63°; O4-C5-C8-C9 65°; C5-C8-C9-O10 -29°; hydrogen bond O14-H···O19 1.98 Å; hydrogen bond O19-H···O10 1.99 Å, 3.41
4: C1-O2-C3-O4 70°; O2-C3-O4-C5 47°; C3-O4-C5-C6 94°; O4-C5-C8-C9 -49°; C5-C8-C9-O10 144°; hydrogen bond O14-H···N11 2.29 Å; hydrogen bond O19-H···O4 2.24 Å, 6.07
5: C1-O2-C3-O4 100°; O2-C3-O4-C5 17°; C3-O4-C5-C6 -75°; O4-C5-C8-C9 173°; C5-C8-C9-O10 3°; hydrogen bond O19-H···O4 1.88 Å, 6.51

**CO[C@]1(OC(C)(C)CC=O)N(CCO)[C@@H](C)C[C@@]1(O)CCl**

1: C1-O2-C3-O4 -58°; O2-C3-O4-C5 -69°; C3-O4-C5-C6 51°; O4-C5-C8-C9 86°; C5-C8-C9-O10 -158°; hydrogen bond O14-H···O19 1.98 Å, 0.00
2: C1-O2-C3-O4 -60°; O2-C3-O4-C5 -70°; C3-O4-C5-C6 -76°; O4-C5-C8-C9 -57°; C5-C8-C9-O10 -101°, 2.68
3: C1-O2-C3-O4 -59°; O2-C3-O4-C5 -66°; C3-O4-C5-C6 42°; O4-C5-C8-C9 -61°; C5-C8-C9-O10 -135°, 3.56
4: C1-O2-C3-O4 -46°; O2-C3-O4-C5 -75°; C3-O4-C5-C6 156°; O4-C5-C8-C9 180°; C5-C8-C9-O10 -103°; hydrogen bond O19-H···O2 2.07 Å, 4.26
5: C1-O2-C3-O4 179°; O2-C3-O4-C5 -2°; C3-O4-C5-C6 -61°; O4-C5-C8-C9 -59°; C5-C8-C9-O10 -119°; hydrogen bond O19-H···N11 2.28 Å, 5.61

**COC(=O)[C@H]1C[C@H](N(C)C)[C@H](C(=O)CNC(C)=O)CN1**

1: C1-O2-C3-O4 0°; O2-C3-C5-C6 -164°; C6-C7-N8-C9 174°; C7-C11-C12-O13 133°; C11-C12-C14-N15 -173°; C3 on C5 axial; N8 on C7 equatorial; C12 on C11 axial, 0.00
2: C1-O2-C3-O4 2°; O2-C3-C5-C6 -91°; C6-C7-N8-C9 173°; C7-C11-C12-O13 -128°; C11-C12-C14-N15 -171°; C3 on C5 equatorial; N8 on C7 axial; C12 on C11 equatorial, 3.43
3: C1-O2-C3-O4 0°; O2-C3-C5-C6 -158°; C6-C7-N8-C9 43°; C7-C11-C12-O13 -59°; C11-C12-C14-N15 55°; C3 on C5 axial; N8 on C7 equatorial; C12 on C11 axial, 3.94
4: C1-O2-C3-O4 0°; O2-C3-C5-C6 88°; C6-C7-N8-C9 46°; C7-C11-C12-O13 -83°; C11-C12-C14-N15 180°, 4.64
5: C1-O2-C3-O4 1°; O2-C3-C5-C6 -81°; C6-C7-N8-C9 167°; C7-C11-C12-O13 -82°; C11-C12-C14-N15 -179°, 5.71

**COC(=O)[C@H]1C[C@@H](N(C)C)[C@@H](C(=O)CNC(C)=O)CN1**

1: C1-O2-C3-O4 1°; O2-C3-C5-C6 81°; C6-C7-N8-C9 -41°; C7-C11-C12-O13 75°; C11-C12-C14-N15 180°; C3 on C5 equatorial; N8 on C7 equatorial; C12 on C11 axial, 0.00
2: C1-O2-C3-O4 1°; O2-C3-C5-C6 -94°; C6-C7-N8-C9 -43°; C7-C11-C12-O13 75°; C11-C12-C14-N15 -34°; C3 on C5 equatorial; N8 on C7 equatorial; C12 on C11 axial, 2.24
3: C1-O2-C3-O4 1°; O2-C3-C5-C6 75°; C6-C7-N8-C9 -74°; C7-C11-C12-O13 109°; C11-C12-C14-N15 173°; hydrogen bond N20-H···O4 2.18 Å, 4.68
4: C1-O2-C3-O4 1°; O2-C3-C5-C6 53°; C6-C7-N8-C9 -49°; C7-C11-C12-O13 -123°; C11-C12-C14-N15 175°, 5.01
5: C1-O2-C3-O4 0°; O2-C3-C5-C6 -142°; C6-C7-N8-C9 -157°; C7-C11-C12-O13 77°; C11-C12-C14-N15 178°, 6.24

**COc1nnc2nnccc2c1S[C@H]1C[C@H]1NC(=O)c1nnco1**

1: C1-O2-C3-N4 -5°; C11-C12-S13-C14 -98°; C12-S13-C14-C15 -168°; C15-C16-N17-C18 -66°; C16-N17-C18-O19 0°, 0.00
2: C1-O2-C3-N4 -5°; C11-C12-S13-C14 -93°; C12-S13-C14-C15 -166°; C15-C16-N17-C18 -71°; C16-N17-C18-O19 0°, 0.02
3: C1-O2-C3-N4 -5°; C11-C12-S13-C14 -66°; C12-S13-C14-C15 -151°; C15-C16-N17-C18 159°; C16-N17-C18-O19 -1°, 0.80
4: C1-O2-C3-N4 -3°; C11-C12-S13-C14 -124°; C12-S13-C14-C15 42°; C15-C16-N17-C18 142°; C16-N17-C18-O19 13°, 1.51